## Enthalpies of homolysis of CSCc1nnnc2ccccc12 (computed, gas phase, 298.15 K, some bonds left out, ±0.6 kcal/mol)

{"bond": "C-S", "radicals_formed": "[CH3] + [S]Cc1nnnc2ccccc12", "enthalpy_of_homolysis_kcal_per_mol": 75.7}
{"bond": "C-S", "radicals_formed": "C[S] + [CH2]c1nnnc2ccccc12", "enthalpy_of_homolysis_kcal_per_mol": 63.8}
{"bond": "C-H", "radicals_formed": "[CH2]SCc1nnnc2ccccc12 + [H]", "enthalpy_of_homolysis_kcal_per_mol": 94.4}
{"bond": "C-H", "radicals_formed": "CS[CH]c1nnnc2ccccc12 + [H]", "enthalpy_of_homolysis_kcal_per_mol": 84.3}
{"bond": "C-H", "radicals_formed": "CSCc1nnnc2[c]cccc12 + [H]", "enthalpy_of_homolysis_kcal_per_mol": 115.7}
{"bond": "C-H", "radicals_formed": "CSCc1nnnc2c[c]ccc12 + [H]", "enthalpy_of_homolysis_kcal_per_mol": 113.0}
{"bond": "C-H", "radicals_formed": "CSCc1nnnc2cc[c]cc12 + [H]", "enthalpy_of_homolysis_kcal_per_mol": 113.1}
{"bond": "C-H", "radicals_formed": "CSCc1nnnc2ccc[c]c12 + [H]", "enthalpy_of_homolysis_kcal_per_mol": 112.8}